Calculated geometry (isolated molecules, Å, at the energy minimum):

**Cl[N@@]1C[C@@H]1Cc1ccccc1, C9H10ClN**

21
C9H10ClN
C 0.1298 0.3731 1.2975
H 1.2575 -3.6960 -0.6892
H 1.2067 -0.2270 -3.1973
H 1.5591 -2.6616 -2.9178
C 1.1049 -2.6339 -0.8203
C -1.5360 2.3186 1.7770
H -0.8232 2.7748 2.4494
H 0.0565 -0.2475 2.1926
C 1.2751 -2.0537 -2.0707
N -1.1033 2.3527 0.3627
C -1.1899 1.0624 1.0796
H 0.5569 1.1623 -1.2628
C 0.7366 -1.8475 0.2677
H 0.6047 -2.3039 1.2406
C 1.0771 -0.6847 -2.2266
H 0.8848 1.1371 1.4946
C 0.5389 -0.4767 0.1221
H -2.0190 0.4320 0.7863
C 0.7130 0.0989 -1.1389
Cl -2.4525 2.5957 -0.7162
H -2.5777 2.5250 1.9695

Rotational constants (GHz): 2.004, 0.527, 0.446

**Cl[N@@]1C[C@H]1Oc1ccccc1, C8H8ClNO**

19
C8H8ClNO
C -0.5098 -0.1094 0.0894
O -0.2537 1.0446 0.7990
H 1.4530 0.3598 1.7595
C 1.4593 2.5818 1.5211
H 0.8966 -2.6566 -1.6152
C 0.4880 -0.8993 -0.4672
N 2.0566 1.8682 0.3629
C 1.0392 1.2086 1.2287
C -1.2117 -2.3855 -1.3334
H -2.6009 0.2025 0.3803
C 0.1237 -2.0422 -1.1759
H -1.4836 -3.2708 -1.8891
H 1.5282 -0.6221 -0.3787
H 2.1598 2.7965 2.3138
Cl 1.4132 2.4214 -1.1501
C -2.1983 -1.5755 -0.7760
C -1.8523 -0.4384 -0.0619
H -3.2414 -1.8317 -0.8948
H 0.7342 3.3482 1.2879

Rotational constants (GHz): 2.142, 0.592, 0.549

**Clc1ccc(N2CC2)cc1, C8H8ClN**

18
C8H8ClN
H -2.5293 0.0177 0.3237
C -2.1511 0.1273 1.3322
H -1.3768 -1.2114 2.9426
H 2.7966 -1.3461 -1.0073
N -0.7065 0.2273 1.4879
Cl 2.7988 0.3560 -3.2802
C 0.0888 0.2158 0.3249
H 1.3121 -1.4191 0.9787
H -2.7333 0.7547 1.9902
H 0.5546 1.9426 -2.5644
C 0.7134 1.2098 -1.7874
C -1.3673 -1.0089 1.8823
C 1.9797 -0.6468 -0.9076
H -0.9321 1.8697 -0.5802
C 1.7587 0.3030 -1.8952
C -0.1194 1.1631 -0.6772
C 1.1433 -0.6876 0.2005
H -1.2300 -1.8672 1.2367

Rotational constants (GHz): 4.143, 0.561, 0.508